# Reaction thermochemistry (calculated, gas phase, 298.15 K, machine-learned potential, ±3 kJ/mol)

| reaction | ΔH (kJ/mol) | ΔG (kJ/mol) |
| --- | --- | --- |
| NCCC(=O)OCS + methane, C -> CCCN + O=COCS | 48.6 | 38.9 |
| NCCC(=O)OC[N+](=O)[O-] + chlorine, ClCl -> NCC(Cl)C(=O)OC[N+](=O)[O-] + hydrogen chloride, Cl | -105.8 | -102.9 |